**Electron affinities of radicals (calculated, gas phase, 298.15 K, ±0.02 eV)**

radical,anion,electron affinity (eV)
CC(C)(C)COC(=O)[C](O)Cc1ccccc1,CC(C)(C)COC(=O)[C-](O)Cc1ccccc1,1.356
COC(C)([CH]C#N)OC,COC(C)([CH-]C#N)OC,1.880
CN(C)N1CCC(C(F)(F)F)[CH]C1=O,CN(C)N1CCC(C(F)(F)F)[CH-]C1=O,1.996
CC(=O)OCOCCC[O],CC(=O)OCOCCC[O-],2.344
[O]Cc1cccc(CO)n1,[O-]Cc1cccc(CO)n1,2.377
[CH2]C(=O)OCOCCCO,[CH2-]C(=O)OCOCCCO,2.414
CC(C)(C)COC(=O)C([O])Cc1ccccc1,CC(C)(C)COC(=O)C([O-])Cc1ccccc1,2.610
[O]CC1COC(O)C1,[O-]CC1COC(O)C1,2.937
[O]C1CC(CO)CO1,[O-]C1CC(CO)CO1,2.993
[NH]C(=O)c1nc2ccc([N+](=O)[O-])cc2[nH]1,[NH-]C(=O)c1nc2ccc([N+](=O)[O-])cc2[nH]1,3.821
NC(=O)C1=Nc2ccc([N+](=O)[O-])cc2[N]1,NC(=O)c1nc2ccc([N+](=O)[O-])cc2[n-]1,4.264